Calculated bonds broken and formed (gas phase, 298.15 K, bond dissociation enthalpies in kcal/mol, ±0.5 kcal/mol)

C=CC(CO)OC(C)=O + bromine, BrBr → C=CC(Br)CO + CC(=O)OBr
Broken: C-O in C=CC(CO)OC(C)=O 76.5, Br-Br in bromine, BrBr 46.0
Formed: C-Br in C=CC(Br)CO 59.4, O-Br in CC(=O)OBr 42.5
ΔH = 122.5 - 101.9 = 20.6 kcal/mol

N=C=NCC1CCC1 + hydrogen bromide, Br → bromocyclobutane, BrC1CCC1 + CN=C=N
Broken: C-C in N=C=NCC1CCC1 83.8, Br-H in hydrogen bromide, Br 87.2
Formed: C-Br in bromocyclobutane, BrC1CCC1 73.0, C-H in CN=C=N 93.3
ΔH = 171.0 - 166.3 = 4.7 kcal/mol

Fc1csc(S)n1 + hydrogen, [H][H] → Sc1nccs1 + hydrogen fluoride, F
Broken: C-F in Fc1csc(S)n1 126.9, H-H in hydrogen, [H][H] 104.1
Formed: C-H in Sc1nccs1 114.6, F-H in hydrogen fluoride, F 136.3
ΔH = 231.0 - 250.9 = -19.9 kcal/mol

FC(F)(F)c1nccs1 + hydrogen peroxide, OO → Oc1csc(C(F)(F)F)n1 + water, O
Broken: C-H in FC(F)(F)c1nccs1 114.7, O-O in hydrogen peroxide, OO 50.1
Formed: C-O in Oc1csc(C(F)(F)F)n1 115.3, H-O in water, O 118.6
ΔH = 164.8 - 233.9 = -69.1 kcal/mol